## Reaction thermochemistry (computed, gas phase, 298.15 K, from a machine-learned potential, ±0.04 eV)

| reaction | type | ΔH (eV) | ΔG (eV) |
| --- | --- | --- | --- |
| NCCc1cccc(Cc2ccccc2)c1 + ClCl (chlorine) = NCC(Cl)c1cccc(Cc2ccccc2)c1 + Cl (hydrogen chloride) | chlorination of a saturated carbon | -1.318 | -1.282 |